## Bond dissociation enthalpy by substituent, computed (gas phase, 298.15 K, machine-learned potential, ±2 kJ/mol)

| substituent | molecule | product | bond dissociation enthalpy (kJ/mol) |
| --- | --- | --- | --- |
| methoxy | COCC(OC)(OC)P(C)C | COC[C](OC)P(C)C + C[O] | 340 |
| chloromethyl | COC(CCCl)(OC)P(C)C | C[O] + CO[C](CCCl)P(C)C | 341 |
| silyl | COC(C[SiH3])(OC)P(C)C | C[O] + CO[C](C[SiH3])P(C)C | 343 |
| oxiranyl | COC(CC1CO1)(OC)P(C)C | C[O] + CO[C](CC1CO1)P(C)C | 344 |
| hydroxy | COC(CO)(OC)P(C)C | C[O] + CO[C](CO)P(C)C | 344 |
| cyclobutyl | COC(CC1CCC1)(OC)P(C)C | C[O] + CO[C](CC1CCC1)P(C)C | 345 |
| H | COC(C)(OC)P(C)C | C[O] + CO[C](C)P(C)C | 349 |
| acetamido | COC(CNC(C)=O)(OC)P(C)C | C[O] + CO[C](CNC(C)=O)P(C)C | 351 |